Calculated positions (Å) and forces (eV/Å, ±0.009), distorted molecules. Atoms in the order of the SMILES, hydrogens last

## CC(=O)NCC(=O)/N=C/CO

Energy above the relaxed shape: 6.250 eV

21
positions, forces
C 2.821 -2.111 0.863 -0.430 1.113 -1.748
C 1.691 -1.349 0.359 -8.371 0.710 5.682
O 0.725 -0.842 1.263 5.007 -1.597 -3.594
N 1.198 -1.474 -0.826 7.971 -3.539 -0.111
C 0.177 -0.906 -1.290 -11.772 3.874 -4.061
C 0.036 0.644 -0.885 7.522 -4.521 -4.021
O 1.141 1.106 -1.052 0.238 2.253 0.852
N -1.090 1.250 -0.775 -2.183 0.241 -4.591
C -1.323 1.545 0.348 -3.884 0.805 12.894
C -2.683 2.023 0.907 1.570 5.023 -8.048
O -3.519 2.273 -0.405 -1.783 1.296 5.700
H 3.031 -1.219 1.363 2.916 0.709 1.961
H 2.405 -2.819 1.506 -0.255 -1.146 1.027
H 3.446 -2.504 0.069 0.439 0.245 0.383
H 1.907 -1.727 -1.475 0.329 -0.433 -0.740
H 0.116 -0.991 -2.506 0.060 0.377 3.080
H -0.830 -1.289 -0.857 1.456 -0.302 -0.811
H -0.803 1.268 1.431 0.417 0.369 -3.284
H -3.279 1.591 1.547 -2.446 -4.089 2.983
H -2.649 3.006 1.410 0.818 0.102 -0.663
H -3.025 1.960 -1.086 2.380 -1.487 -2.894

## CC(=O)C/C=C/c1ccc(Cl)cc1

Energy above the relaxed shape: 10.986 eV

24
positions, forces
C 0.499 2.569 -3.887 7.787 0.217 10.409
C 0.736 1.239 -2.845 -0.518 10.412 -4.771
O 0.557 0.204 -3.208 -1.689 -9.514 -4.047
C 1.120 1.550 -1.598 -0.779 5.582 9.219
C 0.499 0.551 -0.691 2.051 -7.630 4.636
C -0.263 0.366 0.613 4.103 4.100 -9.340
C -0.571 -0.842 1.328 -0.398 13.117 2.477
C -0.241 -1.990 1.062 2.903 -11.622 -6.618
C -0.651 -3.103 1.887 3.556 -2.039 -6.295
C -1.111 -2.617 2.973 -2.810 -2.533 8.036
Cl -1.541 -3.916 4.275 0.005 0.413 -0.904
C -1.273 -1.391 3.559 2.774 2.824 -5.993
C -0.826 -0.312 2.582 -5.150 -3.082 7.370
H 1.670 3.376 -3.638 -3.018 -2.536 -0.933
H 0.564 2.230 -4.726 0.188 -3.223 -9.756
H -0.110 3.250 -3.571 -4.322 3.423 1.439
H 2.159 1.853 -1.409 0.063 -0.976 -0.291
H 0.661 2.614 -1.180 0.635 -1.955 -1.601
H 1.172 -0.523 -0.876 -2.171 2.547 0.038
H -0.378 1.452 0.664 -1.688 -0.405 2.306
H 0.264 -2.162 -0.086 -1.550 0.179 3.384
H -0.463 -4.243 1.552 -0.624 3.063 1.206
H -1.838 -1.265 4.396 -0.846 0.493 2.323
H -1.257 0.637 3.093 1.497 -0.854 -2.293